# Bond strengths, calculated (isolated molecules, 298.15 K, some bonds left out, ±2 kJ/mol)

## C=CC1CCN(CO)C1

bond: radicals formed; bond dissociation enthalpy (kJ/mol)
C-H: [CH]=CC1CCN(CO)C1 + [H] (hydrogen atom); 465.8
C-H: C=[C]C1CCN(CO)C1 + [H] (hydrogen atom); 452.2
O-H: C=CC1CCN(C[O])C1 + [H] (hydrogen atom); 439.8
C-C: [CH]=C (vinyl radical) + OCN1C[CH]CC1; 410.7
C-H: C=CC1[CH]CN(CO)C1 + [H] (hydrogen atom); 408.4
C-H: C=CC1CCN([CH]O)C1 + [H] (hydrogen atom); 394.8
C-H: C=CC1[CH]N(CO)CC1 + [H] (hydrogen atom); 380.8
C-H: C=CC1C[CH]N(CO)C1 + [H] (hydrogen atom); 377.9
C-O: [CH2]N1CCC(C=C)C1 + [OH] (hydroxyl radical); 374.9
C-H: C=C[C]1CCN(CO)C1 + [H] (hydrogen atom); 343.6
C-N: C=CC1CC[N]C1 + [CH2]O; 329.1

## CN(CO)N=O

O-H: CN(C[O])N=O + [H] (hydrogen atom); 447.7
C-H: CN([CH]O)N=O + [H] (hydrogen atom); 394.2
C-H: [CH2]N(CO)N=O + [H] (hydrogen atom); 382.2
C-O: [CH2]N(C)N=O + [OH] (hydroxyl radical); 364.5
C-N: [CH3] (methyl radical) + O=N[N]CO; 298.9
C-N: C[N]N=O + [CH2]O; 292.4
N-N: C[N]CO + [N]=O; 192.7

## c1cc2nscc2nn1

C-H: [c]1snc2ccnnc12 + [H] (hydrogen atom); 498.3
C-H: [c]1cnnc2csnc12 + [H] (hydrogen atom); 471.9
C-H: [c]1cc2nscc2nn1 + [H] (hydrogen atom); 465.7

## c1ncc(C2CO2)o1

C-H: [c]1ncoc1C1CO1 + [H] (hydrogen atom); 498.7
C-H: [c]1ncc(C2CO2)o1 + [H] (hydrogen atom); 497.8
C-C: [c]1cnco1 + [CH]1CO1; 491.7
C-H: [CH]1OC1c1cnco1 + [H] (hydrogen atom); 433.3
C-H: c1ncc([C]2CO2)o1 + [H] (hydrogen atom); 408.4

## CCNc1nnc[nH]1

C-H: CCNc1nn[c][nH]1 + [H] (hydrogen atom); 492.4
C-N: CC[NH] + [c]1nnc[nH]1; 454.1
C-H: [CH2]CNc1nnc[nH]1 + [H] (hydrogen atom); 426.3
C-H: C[CH]Nc1nnc[nH]1 + [H] (hydrogen atom); 386.3
N-H: CC[N]c1nnc[nH]1 + [H] (hydrogen atom); 359.9
C-C: [CH3] (methyl radical) + [CH2]Nc1nnc[nH]1; 347.6
N-H: CCNC1=NN=C[N]1 + [H] (hydrogen atom); 346.2
C-N: [CH2]C (ethyl radical) + [NH]c1nnc[nH]1; 294.8

## C=CC1CNCC1Br

C-H: [CH]=CC1CNCC1Br + [H] (hydrogen atom); 465.3
C-H: C=[C]C1CNCC1Br + [H] (hydrogen atom); 455.3
C-H: C=CC1CNC[C]1Br + [H] (hydrogen atom); 407.5
C-C: [CH]=C (vinyl radical) + BrC1[CH]CNC1; 395.7
N-H: C=CC1C[N]CC1Br + [H] (hydrogen atom); 387.3
C-H: C=CC1[CH]NCC1Br + [H] (hydrogen atom); 382.6
C-H: C=C[C]1CNCC1Br + [H] (hydrogen atom); 336.2
C-Br: C=CC1[CH]CNC1 + [Br] (bromine atom); 291.3

## C=C(CO)n1ccnc1

C-H: C=C(CO)n1[c]cnc1 + [H] (hydrogen atom); 499.9
C-H: C=C(CO)n1c[c]nc1 + [H] (hydrogen atom); 491.0
C-H: C=C(CO)n1[c]ncc1 + [H] (hydrogen atom); 486.7
C-H: [CH]=C(CO)n1ccnc1 + [H] (hydrogen atom); 473.5
O-H: C=C(C[O])n1ccnc1 + [H] (hydrogen atom); 446.6
C-C: C=[C]n1ccnc1 + [CH2]O; 404.6
C-N: C=[C]CO + C1=CN=C[N]1; 389.0
C-H: C=C([CH]O)n1ccnc1 + [H] (hydrogen atom); 346.6
C-O: [CH2]C(=C)n1ccnc1 + [OH] (hydroxyl radical); 336.7

## C=CCC(C=C)N=C=O

C-H: [CH]=CC(CC=C)N=C=O + [H] (hydrogen atom); 469.8
C-H: [CH]=CCC(C=C)N=C=O + [H] (hydrogen atom); 468.2
C-H: C=[C]C(CC=C)N=C=O + [H] (hydrogen atom); 461.2
C-H: C=[C]CC(C=C)N=C=O + [H] (hydrogen atom); 452.6
C-C: [CH]=C (vinyl radical) + [CH2]C(C=C)N=C=O; 430.8
C-C: C=CC[CH]N=C=O + [CH]=C (vinyl radical); 391.2
C-H: C=C[CH]C(C=C)N=C=O + [H] (hydrogen atom); 367.6
C-H: C=CC[C](C=C)N=C=O + [H] (hydrogen atom); 331.9
C-N: C=C[CH]CC=C + [N]=C=O; 330.0
C-C: [CH2]C=C (allyl radical) + C=C[CH]N=C=O; 239.2